Calculated geometry and vibrations (isolated molecules, Å, at the energy minimum)

COC(=O)/N=C\C=C/C(C)=O, C7H9NO3

Harmonic vibrations (cm^-1): 26, 27, 47, 88, 134, 148, 160, 184, 214, 290, 317, 367, 416, 536, 557, 611, 655, 714, 776, 836, 858, 901, 981, 996, 1013, 1044, 1064, 1114, 1187, 1209, 1222, 1265, 1280, 1384, 1395, 1453, 1474, 1480, 1484, 1497, 1509, 1646, 1690, 1755, 1785, 3043, 3066, 3112, 3149, 3160, 3170, 3178, 3183, 3205
Zero-point energy: 97.3 kcal/mol
Entropy at 298.15 K (vibrations below 60 cm^-1 counted as 60): 459.2 J/(mol K)
Rotational constants (GHz): 3.196, 0.432, 0.420

20
COC(=O)/N=C\C=C/C(C)=O C7H9NO3
H 3.90 -1.77 2.27
H 2.91 -3.24 2.04
H -3.27 0.52 -2.94
H -2.57 2.12 -2.86
H -1.07 1.16 1.40
H 0.88 -0.13 -0.66
C -1.03 0.44 -1.27
C -0.18 0.65 1.07
C -0.07 0.28 -0.34
H 3.36 -2.22 0.65
C 3.10 -2.23 1.70
C -3.14 1.39 -2.29
N 0.72 0.40 1.95
O -2.88 1.12 0.06
O 1.87 -1.53 1.92
H -4.11 1.80 -2.03
H -0.80 0.16 -2.29
C 1.91 -0.23 1.57
O 2.87 0.32 1.09
C -2.40 1.00 -1.05

COC(=O)/N=C/C=C\[C@@H]1CO1, C7H9NO3

Harmonic vibrations (cm^-1): 18, 54, 71, 101, 152, 157, 183, 222, 291, 312, 326, 409, 488, 529, 652, 744, 784, 827, 853, 856, 940, 951, 1009, 1034, 1056, 1080, 1098, 1160, 1168, 1188, 1201, 1225, 1265, 1281, 1308, 1348, 1397, 1465, 1481, 1498, 1508, 1526, 1652, 1694, 1770, 3066, 3097, 3112, 3149, 3167, 3176, 3183, 3199, 3210
Zero-point energy: 98.2 kcal/mol
Entropy at 298.15 K (vibrations below 60 cm^-1 counted as 60): 445.9 J/(mol K)
Rotational constants (GHz): 3.791, 0.365, 0.345

20
COC(=O)/N=C/C=C\[C@@H]1CO1 C7H9NO3
O -3.34 0.67 2.36
O 2.51 -0.57 -2.39
H -1.62 1.24 1.27
C -1.67 -0.94 1.60
O 1.01 1.07 -2.13
C 3.24 0.30 -3.26
C -0.82 -1.37 0.65
C -1.99 0.45 1.92
H 3.57 1.18 -2.71
H 4.09 -0.27 -3.60
H -0.66 -2.43 0.51
H -2.20 -1.67 2.20
H -2.11 1.83 3.64
C -0.06 -0.50 -0.23
H -2.25 0.05 4.08
N 0.76 -1.01 -1.07
H -0.20 0.58 -0.18
H 2.62 0.61 -4.09
C 1.40 -0.04 -1.89
C -2.30 0.82 3.31

COC(=O)/N=C\C=C\F, C5H6FNO2

Harmonic vibrations (cm^-1): 23, 85, 125, 145, 168, 182, 252, 304, 394, 483, 571, 598, 676, 849, 862, 908, 943, 986, 1064, 1167, 1178, 1187, 1223, 1270, 1287, 1344, 1430, 1481, 1498, 1509, 1685, 1716, 1782, 3068, 3123, 3151, 3184, 3209, 3211
Zero-point energy: 69.1 kcal/mol
Entropy at 298.15 K (vibrations below 60 cm^-1 counted as 60): 401.9 J/(mol K)
Rotational constants (GHz): 3.508, 0.734, 0.684

15
COC(=O)/N=C\C=C\F C5H6FNO2
F 1.61 -1.97 2.97
H 1.03 -0.32 1.06
H 0.54 0.74 -3.60
H -1.95 -1.14 1.55
O -0.39 0.45 -1.83
C 0.40 -1.71 2.50
C -1.16 -0.61 1.04
H 1.50 1.25 -2.18
H -0.38 -2.26 3.00
O 0.01 1.87 -0.13
N -1.52 0.15 0.08
C -0.55 0.91 -0.59
H 0.14 2.25 -2.72
C 0.51 1.23 -2.63
C 0.20 -0.85 1.50

COC(=O)/N=C\C=C/S, C5H7NO2S

Harmonic vibrations (cm^-1): 27, 38, 91, 146, 150, 152, 187, 232, 326, 432, 443, 579, 632, 653, 747, 755, 858, 902, 951, 980, 992, 1066, 1113, 1187, 1222, 1242, 1279, 1371, 1432, 1480, 1497, 1509, 1619, 1688, 1782, 2731, 3066, 3121, 3148, 3181, 3188, 3208
Zero-point energy: 73.5 kcal/mol
Entropy at 298.15 K (vibrations below 60 cm^-1 counted as 60): 423.7 J/(mol K)
Rotational constants (GHz): 4.224, 0.527, 0.521

16
COC(=O)/N=C\C=C/S C5H7NO2S
H -1.78 3.39 -0.99
C -0.85 3.09 -0.53
C -0.09 1.33 0.78
C 0.77 -2.52 -0.59
S 0.21 -3.97 0.22
C 0.54 -1.27 -0.15
O 1.02 1.80 0.78
H -0.51 3.84 0.18
H -0.48 -1.80 1.70
N -0.49 0.20 1.51
H 0.92 -0.44 -0.74
C -0.18 -0.96 1.07
O -1.14 1.86 0.15
H -0.08 2.93 -1.28
H 1.31 -2.67 -1.50
H 0.83 -4.82 -0.60